# Calculated proton affinities of c1ccc(COC2Cc3[nH]cnc3S2)cc1 (isolated molecules, 298.15 K, ±0.6 kcal/mol)

ion formed: atom; proton affinity (kcal/mol)
c1ccc(COC2Cc3[nH]c[nH+]c3S2)cc1: N; 231.3
c1ccc(COC2Cc3[nH]cnc3[SH+]2)cc1: S; 208.1
c1ccc(C[OH+]C2Cc3[nH]cnc3S2)cc1: O; 201.9